Enthalpies of homolysis of C=CC(N)C(=O)NCN(C)C (computed, isolated molecules, 298.15 K, from a machine-learned potential, ±0.5 kcal/mol)

bond,radicals formed,enthalpy of homolysis (kcal/mol)
C-H,[CH]=CC(N)C(=O)NCN(C)C + [H],111.6
C-H,C=[C]C(N)C(=O)NCN(C)C + [H],110.6
N-H,C=CC(N)C(=O)[N]CN(C)C + [H],109.3
N-H,C=CC([NH])C(=O)NCN(C)C + [H],100.9
C-N,C=CC(N)[C]=O + CN(C)C[NH],98.7
C-H,[CH2]N(C)CNC(=O)C(N)C=C + [H],95.0
C-N,C=CC(N)C([NH])=O + [CH2]N(C)C,93.2
C-H,C=CC(N)C(=O)N[CH]N(C)C + [H],92.3
C-C,[CH]=C + CN(C)CNC(=O)[CH]N,84.1
C-N,C=CC(N)C(=O)NC[N]C + [CH3],80.5
C-H,C=C[C](N)C(=O)NCN(C)C + [H],75.4
C-N,[CH2]NC(=O)C(N)C=C + C[N]C,75.2
C-N,C=C[CH]C(=O)NCN(C)C + [NH2],74.2
C-C,C=C[CH]N + CN(C)CN[C]=O,66.8